# Bond lengths and angles, computed (isolated molecules, atoms numbered as in the SMILES, hydrogens last)

## CC[C@@H](C)CCOC(C)=O

bond: length (Å)
C1-C2: 1.523
C2-C3: 1.529
C3-C4: 1.524
C3-C5: 1.529
C5-C6: 1.511
C6-O7: 1.439
O7-C8: 1.344
C8-C9: 1.500
C8=O10: 1.204

angle: value (degrees)
C1-C2-C3: 114.6
C2-C3-C4: 109.9
C2-C3-C5: 110.9
C4-C3-C5: 111.6
C3-C5-C6: 114.9
C5-C6-O7: 107.7
C6-O7-C8: 115.0
O7-C8-C9: 111.0
O7-C8-O10: 123.5
C9-C8-O10: 125.5

## O=[N+]([O-])OCCCO

bond: length (Å)
O1=N2: 1.199
N2-O3: 1.206
N2-O4: 1.396
O4-C5: 1.445
C5-C6: 1.512
C6-C7: 1.514
C7-O8: 1.422

angle: value (degrees)
O1-N2-O3: 129.4
O1-N2-O4: 113.0
O3-N2-O4: 117.6
N2-O4-C5: 113.3
O4-C5-C6: 105.2
C5-C6-C7: 113.0
C6-C7-O8: 107.4

## O=C(O)C[C@@H]1[C@@H]2C=CC=C[C@@H]21

bond: length (Å)
O1=C2: 1.203
C2-O3: 1.351
C2-C4: 1.504
C4-C5: 1.496
C5-C6: 1.509
C6-C7: 1.467
C7=C8: 1.347
C8-C9: 1.451
C9=C10: 1.347
C10-C11: 1.467
C11-C5: 1.502
C11-C6: 1.550

angle: value (degrees)
O1-C2-O3: 122.4
O1-C2-C4: 126.4
O3-C2-C4: 111.3
C2-C4-C5: 112.2
C4-C5-C6: 121.8
C4-C5-C11: 121.4
C6-C5-C11: 62.0
C5-C6-C7: 121.4
C5-C6-C11: 58.8
C7-C6-C11: 116.2
C6-C7-C8: 122.2
C7-C8-C9: 121.2
C8-C9-C10: 121.1
C9-C10-C11: 122.3

## CSC1=C[C@@H]1c1ccncc1

bond: length (Å)
C1-S2: 1.803
S2-C3: 1.702
C3=C4: 1.300
C4-C5: 1.509
C5-C6: 1.488
C6:C7: 1.392
C7:C8: 1.389
C8:N9: 1.335
N9:C10: 1.337
C10:C11: 1.387
C5-C3: 1.503
C11:C6: 1.393

angle: value (degrees)
C1-S2-C3: 98.9
S2-C3-C4: 153.0
S2-C3-C5: 142.2
C4-C3-C5: 64.7
C3-C4-C5: 64.2
C4-C5-C6: 121.1
C4-C5-C3: 51.1
C6-C5-C3: 120.5
C5-C6-C7: 120.6
C5-C6-C11: 122.4
C7-C6-C11: 117.1
C6-C7-C8: 119.4
C7-C8-N9: 123.9
C8-N9-C10: 116.4

## CC(C)(C)[C@@H]1CCC[C@H]2N[C@@]21N

bond: length (Å)
C1-C2: 1.530
C2-C3: 1.529
C2-C4: 1.530
C2-C5: 1.541
C5-C6: 1.571
C6-C7: 1.564
C7-C8: 1.578
C8-C9: 1.500
C9-N10: 1.487
N10-C11: 1.487
C11-N12: 1.445
C11-C5: 1.527
C11-C9: 1.465

angle: value (degrees)
C1-C2-C3: 108.8
C1-C2-C4: 108.1
C1-C2-C5: 108.4
C3-C2-C4: 108.6
C3-C2-C5: 107.9
C4-C2-C5: 114.8
C2-C5-C6: 115.2
C2-C5-C11: 118.8
C6-C5-C11: 102.9
C5-C6-C7: 117.1
C6-C7-C8: 116.3
C7-C8-C9: 100.7
C8-C9-N10: 137.2
C8-C9-C11: 111.3

## COC[C@@H](NC=O)C(=O)O

bond: length (Å)
C1-O2: 1.410
O2-C3: 1.406
C3-C4: 1.522
C4-N5: 1.439
N5-C6: 1.349
C6=O7: 1.216
C4-C8: 1.512
C8=O9: 1.202
C8-O10: 1.341

angle: value (degrees)
C1-O2-C3: 111.6
O2-C3-C4: 107.7
C3-C4-N5: 112.9
C3-C4-C8: 110.2
N5-C4-C8: 108.0
C4-N5-C6: 121.0
N5-C6-O7: 124.0
C4-C8-O9: 125.0
C4-C8-O10: 111.3
O9-C8-O10: 123.7